# Electron affinities of radicals (computed, isolated molecules, 298.15 K, ±0.02 eV)

radical: anion; electron affinity (eV)
- [C]#CCC(C)(O)C#N: [C-]#CCC(C)(O)C#N; 3.730
- C#CCC(C)([O])C#N: C#CCC(C)([O-])C#N; 3.114